Bond strengths (calculated, gas phase, 298.15 K, ±0.02 eV)

**COc1ccc(CCCC=O)cc1**

bond	radicals formed	bond dissociation enthalpy (eV)
C-O	[CH3] + [O]c1ccc(CCCC=O)cc1	2.767
C-C	[CH2]c1ccc(OC)cc1 + [CH2]CC=O	3.354
C-C	[CH2]Cc1ccc(OC)cc1 + [CH2]C=O	3.637
C-C	[CH2]CCc1ccc(OC)cc1 + [CH]=O	3.663
C-H	COc1ccc([CH]CCC=O)cc1 + [H]	3.826
C-H	COc1ccc(CCC[C]=O)cc1 + [H]	3.866
C-H	COc1ccc(CC[CH]C=O)cc1 + [H]	3.948
C-H	[CH2]Oc1ccc(CCCC=O)cc1 + [H]	4.230
C-H	COc1ccc(C[CH]CC=O)cc1 + [H]	4.315
C-O	C[O] + O=CCCCc1cc[c]cc1	4.411
C-C	COc1cc[c]cc1 + [CH2]CCC=O	4.515
C-H	COc1c[c]c(CCCC=O)cc1 + [H]	4.868
C-H	COc1[c]cc(CCCC=O)cc1 + [H]	4.876

**CCc1ccc2c(C(N)=O)c[nH]c2c1**

bond	radicals formed	bond dissociation enthalpy (eV)
C-C	[CH3] + [CH2]c1ccc2c(C(N)=O)c[nH]c2c1	3.336
C-H	C[CH]c1ccc2c(C(N)=O)c[nH]c2c1 + [H]	3.759
N-H	CCc1ccc2c(c1)[N]C=C2C(N)=O + [H]	3.997
C-N	CCc1ccc2c([C]=O)c[nH]c2c1 + [NH2]	4.175
C-H	[CH2]Cc1ccc2c(C(N)=O)c[nH]c2c1 + [H]	4.405
C-C	[CH2]C + NC(=O)c1c[nH]c2c[c]ccc12	4.447
N-H	CCc1ccc2c(C([NH])=O)c[nH]c2c1 + [H]	4.709
C-C	CCc1ccc2[c]c[nH]c2c1 + N[C]=O	4.752
C-H	CCc1c[c]c2c(C(N)=O)c[nH]c2c1 + [H]	4.812
C-H	CCc1[c]cc2c(C(N)=O)c[nH]c2c1 + [H]	4.895
C-H	CCc1[c]c2[nH]cc(C(N)=O)c2cc1 + [H]	4.921
C-H	CCc1ccc2c(C(N)=O)[c][nH]c2c1 + [H]	5.145

**CC(C)c1cnc(C(C)C)nc1**

bond	radicals formed	bond dissociation enthalpy (eV)
C-C	[CH3] + C[CH]c1cnc(C(C)C)nc1	3.344
C-C	C[CH]c1ncc(C(C)C)cn1 + [CH3]	3.376
C-H	C[C](C)c1ncc(C(C)C)cn1 + [H]	3.723
C-H	C[C](C)c1cnc(C(C)C)nc1 + [H]	3.780
C-C	CC(C)c1cn[c]nc1 + C[CH]C	4.360
C-H	[CH2]C(C)c1cnc(C(C)C)nc1 + [H]	4.411
C-H	[CH2]C(C)c1ncc(C(C)C)cn1 + [H]	4.441
C-C	C[CH]C + CC(C)c1nc[c]cn1	4.460
C-H	CC(C)c1[c]nc(C(C)C)nc1 + [H]	4.541

**CB(C)CC(C)(C)C**

bond	radicals formed	bond dissociation enthalpy (eV)
C-C	[CH2]B(C)C + C[C](C)C	3.352
C-C	CB(C)C[C](C)C + [CH3]	3.520
C-H	CB(C)[CH]C(C)(C)C + [H]	3.993
C-H	[CH2]B(C)CC(C)(C)C + [H]	4.154
C-B	C[B]C + [CH2]C(C)(C)C	4.317
C-B	[CH3] + C[B]CC(C)(C)C	4.374
C-H	[CH2]C(C)(C)CB(C)C + [H]	4.399